Conformers, calculated (isolated molecules, atoms numbered as in the SMILES, hydrogens last, machine-learned potential, ±0.4 kJ/mol):

CC[C@H](C=O)CC(F)(F)F

conformer,shape,relative energy (kJ/mol)
1,C1-C2-C3-C4 68°; C2-C3-C4-O5 -127°; C2-C3-C6-C7 -64°; C3-C6-C7-F8 -171°,0.00
2,C1-C2-C3-C4 67°; C2-C3-C4-O5 -108°; C2-C3-C6-C7 -151°; C3-C6-C7-F8 -175°,2.46
3,C1-C2-C3-C4 -66°; C2-C3-C4-O5 101°; C2-C3-C6-C7 -173°; C3-C6-C7-F8 179°,4.63
4,C1-C2-C3-C4 73°; C2-C3-C4-O5 7°; C2-C3-C6-C7 -69°; C3-C6-C7-F8 -53°,6.13
5,C1-C2-C3-C4 -174°; C2-C3-C4-O5 93°; C2-C3-C6-C7 -173°; C3-C6-C7-F8 61°,6.88

CC[C@H](C=O)CCC#N

conformer,shape,relative energy (kJ/mol)
1,C1-C2-C3-C4 68°; C2-C3-C4-O5 -122°; C2-C3-C6-C7 -167°; C3-C6-C7-C8 60°,0.00
2,C1-C2-C3-C4 -165°; C2-C3-C4-O5 -119°; C2-C3-C6-C7 -169°; C3-C6-C7-C8 61°,0.06
3,C1-C2-C3-C4 -63°; C2-C3-C4-O5 -111°; C2-C3-C6-C7 -173°; C3-C6-C7-C8 58°,2.88
4,C1-C2-C3-C4 67°; C2-C3-C4-O5 -123°; C2-C3-C6-C7 -166°; C3-C6-C7-C8 177°,4.70
5,C1-C2-C3-C4 -169°; C2-C3-C4-O5 -131°; C2-C3-C6-C7 58°; C3-C6-C7-C8 -79°,4.97

CC[C@H](C=O)CCCl

conformer,shape,relative energy (kJ/mol)
1,C1-C2-C3-C4 68°; C2-C3-C4-O5 -122°; C2-C3-C6-C7 -165°; C3-C6-C7-Cl8 65°,0.00
2,C1-C2-C3-C4 69°; C2-C3-C4-O5 -125°; C2-C3-C6-C7 -54°; C3-C6-C7-Cl8 -59°,2.00
3,C1-C2-C3-C4 -63°; C2-C3-C4-O5 -109°; C2-C3-C6-C7 -174°; C3-C6-C7-Cl8 61°,3.08
4,C1-C2-C3-C4 -69°; C2-C3-C4-O5 -11°; C2-C3-C6-C7 -67°; C3-C6-C7-Cl8 -61°,4.00
5,C1-C2-C3-C4 67°; C2-C3-C4-O5 -124°; C2-C3-C6-C7 -165°; C3-C6-C7-Cl8 177°,4.65